Calculated conformers of NC(=O)N1CCN(O)CC1 (gas phase, atoms numbered as in the SMILES, hydrogens last, ±0.4 kJ/mol)

conformer: shape | energy above the lowest (kJ/mol)
1: H11-N1-C2-O3 145°; N1-C2-N4-C5 -173°; C6-N7-O8-H17 -121° | 0.0
2: H11-N1-C2-O3 14°; N1-C2-N4-C5 -25°; C6-N7-O8-H17 -123° | 0.5
3: H11-N1-C2-O3 12°; N1-C2-N4-C5 -1°; C6-N7-O8-H17 -61° | 9.9
4: H11-N1-C2-O3 12°; N1-C2-N4-C5 5°; C6-N7-O8-H17 -61° | 9.9
5: H11-N1-C2-O3 -14°; N1-C2-N4-C5 -178°; C6-N7-O8-H17 -126° | 22.5